# Computed conformers of SC#CCc1ccncc1 (gas phase, atoms numbered as in the SMILES, hydrogens last, ±0.1 kcal/mol)

| conformer | shape | energy above the lowest (kcal/mol) |
| --- | --- | --- |
| 1 | C3-C4-C5-C6 88° | 0.00 |
| 2 | C3-C4-C5-C6 90° | 0.02 |
| 3 | C3-C4-C5-C6 -88° | 0.07 |